Geometry and vibrations, calculated (isolated molecules, Å, at the energy minimum):

CN(C)[C@H]1C[N@]1[SiH3], C4H12N2Si:

19
CN(C)[C@H]1C[N@]1[SiH3]
H 0.358 -2.668 0.174
Si 0.886 2.472 -0.896
H 0.203 3.701 -1.336
H 1.309 -0.953 1.750
H -2.050 0.335 -1.195
H -0.151 -1.111 2.747
H 1.764 2.751 0.254
C -0.994 0.474 -1.379
C -0.048 -0.090 -0.396
H -1.271 -2.373 -0.471
N -0.553 -0.820 0.723
H 1.715 1.963 -2.018
H 0.306 0.474 2.107
H 0.931 -0.415 -0.768
H -1.057 -2.775 1.238
H -0.689 0.529 -2.418
N -0.310 1.331 -0.403
C -0.629 -2.233 0.397
C 0.279 -0.592 1.892

Harmonic vibrations (cm^-1): 77, 108, 131, 164, 251, 254, 273, 301, 362, 464, 483, 680, 712, 756, 810, 917, 950, 962, 971, 974, 1047, 1067, 1083, 1108, 1125, 1131, 1182, 1197, 1255, 1288, 1333, 1420, 1438, 1470, 1493, 1502, 1507, 1512, 1521, 2200, 2264, 2271, 2942, 2946, 2993, 3080, 3085, 3102, 3129, 3135, 3208
Zero-point energy: 417 kJ/mol
Entropy at 298.15 K (vibrations below 60 cm^-1 counted as 60): 387.1 J/(mol K)
Rotational constants (GHz): 4.502, 1.255, 1.066

CN(C)[C@H]1C[N@@]1[SiH3], C4H12N2Si:

19
CN(C)[C@H]1C[N@@]1[SiH3]
H 0.280 1.474 2.224
C -1.235 0.676 -1.246
C 0.062 -0.920 -0.068
H 2.070 0.227 -1.320
H -2.029 0.822 1.969
H -0.335 -1.736 -0.676
Si -0.678 0.351 2.324
N 0.079 0.366 -0.698
H 1.476 -2.245 1.022
C 1.109 -1.233 0.923
H -1.525 -0.024 -2.043
H 1.823 -0.444 1.134
H -1.984 0.631 -0.459
C 1.087 0.418 -1.745
H -0.675 -0.127 3.719
H -1.226 1.683 -1.658
N -0.285 -1.013 1.334
H 0.900 -0.317 -2.542
H 1.087 1.410 -2.192

Harmonic vibrations (cm^-1): 59, 132, 150, 201, 238, 244, 264, 326, 374, 490, 529, 642, 711, 742, 800, 904, 959, 965, 972, 984, 1045, 1065, 1074, 1115, 1123, 1131, 1164, 1201, 1251, 1305, 1333, 1408, 1443, 1474, 1492, 1503, 1507, 1512, 1521, 2231, 2259, 2261, 2957, 2960, 3044, 3085, 3087, 3101, 3133, 3136, 3202
Zero-point energy: 418 kJ/mol
Entropy at 298.15 K (vibrations below 60 cm^-1 counted as 60): 384.1 J/(mol K)
Rotational constants (GHz): 3.484, 1.569, 1.279

CSc1ccc2cc[nH]c2c1, C9H9NS:

20
CSc1ccc2cc[nH]c2c1
C 1.027 -0.272 -0.596
C 0.247 0.806 -1.016
H -0.158 -0.451 2.583
H -2.072 3.161 -0.614
S 1.857 -2.049 1.301
C -0.698 1.432 -0.176
H -0.182 -3.023 2.158
C 0.858 -0.714 0.706
C -0.072 -0.092 1.567
H 0.771 1.221 -3.025
C -0.852 0.963 1.137
C -1.308 2.478 -0.940
C -0.732 2.453 -2.178
C 0.593 -3.331 1.462
H 1.093 -4.216 1.851
H 0.155 -3.558 0.493
N 0.205 1.446 -2.230
H 1.740 -0.756 -1.250
H -0.913 3.074 -3.037
H -1.562 1.427 1.807

Harmonic vibrations (cm^-1): 30, 92, 160, 187, 235, 243, 326, 376, 404, 430, 443, 587, 614, 628, 698, 730, 730, 773, 788, 825, 870, 877, 912, 928, 966, 975, 993, 1087, 1089, 1115, 1147, 1228, 1252, 1300, 1341, 1352, 1370, 1432, 1473, 1488, 1490, 1518, 1545, 1610, 1661, 3046, 3142, 3144, 3182, 3193, 3198, 3253, 3272, 3694
Zero-point energy: 415 kJ/mol
Entropy at 298.15 K (vibrations below 60 cm^-1 counted as 60): 406.9 J/(mol K)
Rotational constants (GHz): 2.743, 0.559, 0.493